Effects of one substituent (computed, isolated molecules, 298.15 K, ±0.5 kcal/mol):

**Bond dissociation enthalpy**

| substituent | molecule | product | bond dissociation enthalpy (kcal/mol) |
| --- | --- | --- | --- |
| vinyl | C=CN1CCN(CO)CC1 | C=CN1C[CH]N(CO)CC1 + [H] | 90.2 |
| methyl | CN1CCN(CO)CC1 | CN1C[CH]N(CO)CC1 + [H] | 92.7 |
| acetoxy | CC(=O)ON1CCN(CO)CC1 | CC(=O)ON1C[CH]N(CO)CC1 + [H] | 92.8 |
| mercapto | OCN1CCN(S)CC1 | OCN1[CH]CN(S)CC1 + [H] | 93.4 |
| nitro | O=[N+]([O-])N1CCN(CO)CC1 | O=[N+]([O-])N1C[CH]N(CO)CC1 + [H] | 93.8 |
| acetamido | CC(=O)NN1CCN(CO)CC1 | CC(=O)NN1C[CH]N(CO)CC1 + [H] | 94.0 |
| tert-butyl | CC(C)(C)N1CCN(CO)CC1 | CC(C)(C)N1C[CH]N(CO)CC1 + [H] | 94.2 |
| methoxy | CON1CCN(CO)CC1 | CON1C[CH]N(CO)CC1 + [H] | 95.4 |

| substituent | molecule | product | bond dissociation enthalpy (kcal/mol) |
| --- | --- | --- | --- |
| 4-chlorophenyl | O=C(NBr)Nc1ccc(Cl)cc1 | O=C([N]Br)Nc1ccc(Cl)cc1 + [H] | 93.5 |
| 4-cyanophenyl | N#Cc1ccc(NC(=O)NBr)cc1 | N#Cc1ccc(NC(=O)[N]Br)cc1 + [H] | 94.0 |
| vinyl | C=CNC(=O)NBr | C=CNC(=O)[N]Br + [H] | 94.1 |
| hydroxymethyl | O=C(NBr)NCO | O=C([N]Br)NCO + [H] | 95.1 |
| chloromethyl | O=C(NBr)NCCl | O=C([N]Br)NCCl + [H] | 95.2 |
| H | NC(=O)NBr | NC(=O)[N]Br + [H] | 95.4 |
| methoxy | CONC(=O)NBr | CONC(=O)[N]Br + [H] | 96.1 |
| trifluoromethoxy | O=C(NBr)NOC(F)(F)F | O=C([N]Br)NOC(F)(F)F + [H] | 96.9 |

**Proton affinity**

| substituent | molecule | product | proton affinity (kcal/mol) |
| --- | --- | --- | --- |
| nitro | O=[N+]([O-])c1ccc(CO)nn1 | O=[N+]([O-])c1ccc(CO)[nH+]n1 | 212.2 |
| cyano | N#Cc1ccc(CO)nn1 | N#Cc1ccc(CO)[nH+]n1 | 213.5 |
| ethynyl | C#Cc1ccc(CO)nn1 | C#Cc1ccc(CO)[nH+]n1 | 224.1 |
| acetoxy | CC(=O)Oc1ccc(CO)nn1 | CC(=O)Oc1ccc(CO)[nH+]n1 | 225.6 |
| methylthio | CSc1ccc(CO)nn1 | CSc1ccc(CO)[nH+]n1 | 228.3 |
| methoxy | COc1ccc(CO)nn1 | COc1ccc(CO)[nH+]n1 | 228.3 |
| ethyl | CCc1ccc(CO)nn1 | CCc1ccc(CO)[nH+]n1 | 229.0 |
| tert-butyl | CC(C)(C)c1ccc(CO)nn1 | CC(C)(C)c1ccc(CO)[nH+]n1 | 230.3 |